# Isomers (calculated, gas phase, 298.15 K)

## C12H12OS (±3 kJ/mol)

| isomer | relative enthalpy (kJ/mol) |
| --- | --- |
| CSc1cccc2ccc(CO)cc12 | 0 |
| COc1ccc2cccc(SC)c2c1 | 22 |
| OC[C@H](c1ccccc1)c1cccs1 | 36 |
| COc1ccc(-c2ccc(C)s2)cc1 | 44 |
| CCc1ccc(Oc2ccccc2)s1 | 69 |
| CO[C@H](c1ccccc1)c1cccs1 | 76 |
| C=C/C=C(\S)C(=O)c1ccc(C)cc1 | 84 |
| CC#CCC(=S)c1ccc(OC)cc1 | 240 |

## C16H18N3O2PS (±1.4 kJ/mol)

| isomer | relative enthalpy (kJ/mol) |
| --- | --- |
| C#C[C@H]1c2cc(P(C)C)c(Oc3csnn3)cc2CC[C@@H]1NO | 0 |
| C#C[C@H]1c2cc(P(C)C)c(Oc3csnn3)cc2CC[C@H]1NO | 1 |

## C6H6ClNO2 (±0.8 kJ/mol)

| isomer | relative enthalpy (kJ/mol) |
| --- | --- |
| O/N=C(/CCl)c1ccco1 | 0 |
| O/N=C(\CCl)c1ccco1 | 8 |

## C9H13Cl (±0.8 kJ/mol)

| isomer | relative enthalpy (kJ/mol) |
| --- | --- |
| C=CC[C@H]1C=CCC[C@@H]1Cl | 0 |
| C=CC[C@H]1C=CCC[C@H]1Cl | 3 |

## C5H14BN3O3 (±2 kJ/mol)

| isomer | relative enthalpy (kJ/mol) |
| --- | --- |
| CN(C)CNC(=O)[C@H](N)B(O)O | 0 |
| NN[C@H]1CNCOC[C@@H]1B(O)O | 181 |

## C3H8N2O2S2 (±1.7 kJ/mol)

| isomer | relative enthalpy (kJ/mol) |
| --- | --- |
| CNC(=S)NS(C)(=O)=O | 0 |
| NS(=O)(=O)[C@H]1CNCS1 | 34 |
| NS(=O)(=O)[C@H]1CSCN1 | 35 |
| NS(=O)(=O)[C@H]1NCCS1 | 36 |
| CSNC(=O)N[S@](C)=O | 39 |
| C[S@](=O)NC(=S)NCO | 58 |
| NCCSSC[N+](=O)[O-] | 268 |

## C10H13NO2S (±3 kJ/mol)

| isomer | relative enthalpy (kJ/mol) |
| --- | --- |
| CSCOc1cccc(NC(C)=O)c1 | 0 |
| C=CCNS(=O)(=O)c1cccc(C)c1 | 86 |

## C18H24N4O (±1.4 kJ/mol)

| isomer | relative enthalpy (kJ/mol) |
| --- | --- |
| c1ccc([C@H](CCC[C@@]23CCC[C@@H]2OCC3)c2cnn[nH]2)nc1 | 0 |
| c1ccc([C@H](CCC[C@]23CCC[C@H]2OCC3)c2cnn[nH]2)nc1 | 3 |
| c1ccc([C@H](CCC[C@@]23CCC[C@H]2OCC3)c2cnn[nH]2)nc1 | 61 |
| c1ccc([C@H](CCC[C@]23CCC[C@@H]2OCC3)c2cnn[nH]2)nc1 | 61 |